Conformers, calculated (gas phase, atoms numbered as in the SMILES, hydrogens last, ±0.1 kcal/mol)

CO/C=C/C=C/C=C/P(C)C

conformer: shape, ΔE (kcal/mol)
1: C1-O2-C3-C4 0°; C3-C4-C5-C6 -180°; C5-C6-C7-C8 180°; C7-C8-P9-C10 -131°, 0.00
2: C1-O2-C3-C4 169°; C3-C4-C5-C6 179°; C5-C6-C7-C8 179°; C7-C8-P9-C10 128°, 1.94
3: C1-O2-C3-C4 0°; C3-C4-C5-C6 180°; C5-C6-C7-C8 180°; C7-C8-P9-C10 -50°, 2.83
4: C1-O2-C3-C4 0°; C3-C4-C5-C6 180°; C5-C6-C7-C8 22°; C7-C8-P9-C10 -136°, 3.11
5: C1-O2-C3-C4 173°; C3-C4-C5-C6 179°; C5-C6-C7-C8 179°; C7-C8-P9-C10 50°, 4.78

CO/C=C/C=C\C=C/P(C)C

1: C1-O2-C3-C4 1°; C3-C4-C5-C6 180°; C5-C6-C7-C8 -177°; C7-C8-P9-C10 120°, 0.00
2: C1-O2-C3-C4 -1°; C3-C4-C5-C6 179°; C5-C6-C7-C8 -174°; C7-C8-P9-C10 84°, 0.44
3: C1-O2-C3-C4 172°; C3-C4-C5-C6 179°; C5-C6-C7-C8 180°; C7-C8-P9-C10 -131°, 1.91
4: C1-O2-C3-C4 1°; C3-C4-C5-C6 39°; C5-C6-C7-C8 -168°; C7-C8-P9-C10 90°, 3.37
5: C1-O2-C3-C4 0°; C3-C4-C5-C6 180°; C5-C6-C7-C8 180°; C7-C8-P9-C10 -53°, 4.40